Conformers, computed (gas phase, atoms numbered as in the SMILES, hydrogens last, ±0.4 kJ/mol)

COP(=O)(OC)O[C@@H]1C[C@H](N)CO1

| conformer | shape | ΔE (kJ/mol) |
| --- | --- | --- |
| 1 | C1-O2-P3-O4 -31°; O2-P3-O5-C6 70°; O2-P3-O7-C8 -98°; P3-O7-C8-C9 -170°; C9-C10-N11-H24 -176° | 0.0 |
| 2 | C1-O2-P3-O4 -48°; O2-P3-O5-C6 -174°; O2-P3-O7-C8 100°; P3-O7-C8-C9 -86°; C9-C10-N11-H24 -50° | 1.6 |
| 3 | C1-O2-P3-O4 -47°; O2-P3-O5-C6 78°; O2-P3-O7-C8 -152°; P3-O7-C8-C9 -105°; C9-C10-N11-H24 -175° | 3.6 |
| 4 | C1-O2-P3-O4 42°; O2-P3-O5-C6 -76°; O2-P3-O7-C8 145°; P3-O7-C8-C9 -89°; C9-C10-N11-H24 -65° | 3.7 |
| 5 | C1-O2-P3-O4 -175°; O2-P3-O5-C6 78°; O2-P3-O7-C8 -146°; P3-O7-C8-C9 -80°; C9-C10-N11-H24 -46° | 7.0 |

C#C[C@@H]1CC[C@@H](S(N)(=O)=O)CS[C@@H](C(=O)[C@@H](NO)c2cn[nH]n2)S1

| conformer | shape | ΔE (kJ/mol) |
| --- | --- | --- |
| 1 | C5-C6-S7-N8 -175°; C6-S7-N8-H32 -122°; S12-C13-C14-O15 33°; C13-C14-C16-N17 -40°; C14-C16-N17-O18 -83° | 0.0 |
| 2 | C5-C6-S7-N8 -62°; C6-S7-N8-H32 -111°; S12-C13-C14-O15 22°; C13-C14-C16-N17 29°; C14-C16-N17-O18 66°; hydrogen bond O18-H···N23 2.08 Å | 4.3 |
| 3 | C5-C6-S7-N8 -62°; C6-S7-N8-H32 -110°; S12-C13-C14-O15 24°; C13-C14-C16-N17 87°; C14-C16-N17-O18 -171°; hydrogen bond O18-H···N23 2.11 Å | 10.6 |
| 4 | C5-C6-S7-N8 -175°; C6-S7-N8-H32 -122°; S12-C13-C14-O15 37°; C13-C14-C16-N17 -160°; C14-C16-N17-O18 66° | 11.0 |
| 5 | C5-C6-S7-N8 -171°; C6-S7-N8-H32 114°; S12-C13-C14-O15 17°; C13-C14-C16-N17 127°; C14-C16-N17-O18 -66° | 19.3 |

C#C[C@@H]1CC[C@@H](S(N)(=O)=O)CS[C@@H](C(=O)[C@H](NO)c2cn[nH]n2)S1

| conformer | shape | ΔE (kJ/mol) |
| --- | --- | --- |
| 1 | C5-C6-S7-N8 61°; C6-S7-N8-H32 -114°; S12-C13-C14-O15 21°; C13-C14-C16-N17 -156°; C14-C16-N17-O18 66° | 0.0 |
| 2 | C5-C6-S7-N8 -175°; C6-S7-N8-H32 113°; S12-C13-C14-O15 29°; C13-C14-C16-N17 -163°; C14-C16-N17-O18 -60°; hydrogen bond O18-H···O15 1.98 Å | 0.8 |
| 3 | C5-C6-S7-N8 -171°; C6-S7-N8-H32 -125°; S12-C13-C14-O15 73°; C13-C14-C16-N17 172°; C14-C16-N17-O18 71°; hydrogen bond O18-H···O15 2.28 Å | 1.9 |
| 4 | C5-C6-S7-N8 61°; C6-S7-N8-H32 121°; S12-C13-C14-O15 25°; C13-C14-C16-N17 -154°; C14-C16-N17-O18 60° | 2.5 |
| 5 | C5-C6-S7-N8 -169°; C6-S7-N8-H32 121°; S12-C13-C14-O15 83°; C13-C14-C16-N17 165°; C14-C16-N17-O18 -67° | 3.4 |

C#C[C@@H]1CC[C@@H](S(N)(=O)=O)CS[C@H](C(=O)[C@@H](NO)c2cn[nH]n2)S1

| conformer | shape | ΔE (kJ/mol) |
| --- | --- | --- |
| 1 | C5-C6-S7-N8 -175°; C6-S7-N8-H32 107°; S12-C13-C14-O15 -87°; C13-C14-C16-N17 -38°; C14-C16-N17-O18 -81° | 0.0 |
| 2 | C5-C6-S7-N8 -175°; C6-S7-N8-H32 -125°; S12-C13-C14-O15 -80°; C13-C14-C16-N17 -178°; C14-C16-N17-O18 -70° | 5.2 |
| 3 | C5-C6-S7-N8 -175°; C6-S7-N8-H32 -131°; S12-C13-C14-O15 -25°; C13-C14-C16-N17 -171°; C14-C16-N17-O18 -152° | 10.0 |
| 4 | C5-C6-S7-N8 -172°; C6-S7-N8-H32 -120°; S12-C13-C14-O15 -2°; C13-C14-C16-N17 -168°; C14-C16-N17-O18 67° | 14.8 |
| 5 | C5-C6-S7-N8 66°; C6-S7-N8-H32 -113°; S12-C13-C14-O15 -14°; C13-C14-C16-N17 163°; C14-C16-N17-O18 -71° | 17.1 |

C#CC(=C)CO/C=C\CC=C

| conformer | shape | ΔE (kJ/mol) |
| --- | --- | --- |
| 1 | C2-C3-C5-O6 -176°; C3-C5-O6-C7 80°; C5-O6-C7-C8 -162°; C7-C8-C9-C10 109°; C8-C9-C10-C11 -6° | 0.0 |
| 2 | C2-C3-C5-O6 55°; C3-C5-O6-C7 68°; C5-O6-C7-C8 -144°; C7-C8-C9-C10 115°; C8-C9-C10-C11 117° | 4.6 |
| 3 | C2-C3-C5-O6 179°; C3-C5-O6-C7 177°; C5-O6-C7-C8 169°; C7-C8-C9-C10 117°; C8-C9-C10-C11 120° | 4.9 |
| 4 | C2-C3-C5-O6 -178°; C3-C5-O6-C7 -177°; C5-O6-C7-C8 -164°; C7-C8-C9-C10 113°; C8-C9-C10-C11 118° | 5.1 |
| 5 | C2-C3-C5-O6 51°; C3-C5-O6-C7 66°; C5-O6-C7-C8 -148°; C7-C8-C9-C10 120°; C8-C9-C10-C11 -14° | 6.0 |

Cc1nc(N(C)C(C)C)c(F)cc1C(C)C

| conformer | shape | ΔE (kJ/mol) |
| --- | --- | --- |
| 1 | N3-C4-N5-C6 -10°; C4-N5-C7-C8 147°; C12-C13-C14-C15 -37° | 0.0 |
| 2 | N3-C4-N5-C6 133°; C4-N5-C7-C8 85°; C12-C13-C14-C15 -87° | 3.0 |
| 3 | N3-C4-N5-C6 116°; C4-N5-C7-C8 175°; C12-C13-C14-C15 -61° | 8.3 |
| 4 | N3-C4-N5-C6 129°; C4-N5-C7-C8 -57°; C12-C13-C14-C15 -68° | 9.6 |